Relaxed molecules: calculated positions (Å); atoms in the order of the SMILES, hydrogens last

## CS(=O)(=O)CO/C=C\c1ccc(N)cc1

Bonds of each atom but hydrogen, with their lengths:
C1: S2 1.763, H16 1.087, H17 1.087, H18 1.088
S2: C1 1.763, O3 1.434, O4 1.434, C5 1.800
O3: S2 1.434
O4: S2 1.434
C5: S2 1.800, O6 1.396, H19 1.087, H20 1.094
O6: C5 1.396, C7 1.376
C7: O6 1.376, C8 1.336, H21 1.081
C8: C7 1.336, C9 1.461, H22 1.083
C9: C8 1.461, C10 1.399, C15 1.403
C10: C9 1.399, C11 1.385, H23 1.083
C11: C10 1.385, C12 1.396, H24 1.082
C12: C11 1.396, N13 1.396, C14 1.397
N13: C12 1.396, H25 1.005, H26 1.007
C14: C12 1.397, C15 1.387, H27 1.083
C15: C9 1.403, C14 1.387, H28 1.079

Double bonds: S2=O3, S2=O4, C7=C8
Aromatic bonds: C9:C10, C9:C15, C10:C11, C11:C12, C12:C14, C14:C15

C7=C8 Z: O6 and C9 on the same side

Positions:
C1 2.642 -1.574 -0.461
S2 2.412 -1.811 -2.193
O3 1.376 -2.785 -2.376
O4 3.687 -1.980 -2.828
C5 1.778 -0.217 -2.739
O6 0.742 0.252 -1.929
C7 -0.476 -0.363 -2.108
C8 -1.445 -0.310 -1.190
C9 -1.434 0.301 0.137
C10 -2.463 -0.025 1.027
C11 -2.515 0.497 2.309
C12 -1.533 1.386 2.749
N13 -1.542 1.871 4.058
C14 -0.505 1.729 1.868
C15 -0.456 1.200 0.587
H16 1.687 -1.317 -0.010
H17 3.004 -2.526 -0.082
H18 3.384 -0.795 -0.302
H19 2.597 0.496 -2.687
H20 1.478 -0.376 -3.779
H21 -0.593 -0.895 -3.042
H22 -2.356 -0.823 -1.471
H23 -3.239 -0.709 0.707
H24 -3.321 0.217 2.975
H25 -2.452 1.891 4.485
H26 -1.062 2.748 4.178
H27 0.262 2.422 2.190
H28 0.343 1.497 -0.074

## CC(=O)N/C=C/[C@@H]1C[C@H]1c1ccco1

Bonds of each atom but hydrogen, with their lengths:
C1: C2 1.508, H15 1.088, H16 1.090, H17 1.085
C2: C1 1.508, O3 1.214, N4 1.372
O3: C2 1.214
N4: C2 1.372, C5 1.393, H18 1.005
C5: N4 1.393, C6 1.335, H19 1.079
C6: C5 1.335, C7 1.479, H20 1.085
C7: C6 1.479, C8 1.495, C9 1.518, H21 1.083
C8: C7 1.495, C9 1.508, H22 1.079, H23 1.079
C9: C7 1.518, C8 1.508, C10 1.463, H24 1.080
C10: C9 1.463, C11 1.359, O14 1.363
C11: C10 1.359, C12 1.434, H25 1.075
C12: C11 1.434, C13 1.353, H26 1.076
C13: C12 1.353, O14 1.363, H27 1.074
O14: C10 1.363, C13 1.363

Double bonds: C2=O3, C5=C6
Aromatic bonds: C10:C11, C10:O14, C11:C12, C12:C13, C13:O14

C5=C6 E: N4 and C7 on opposite sides

Positions:
C1 1.933 -2.528 4.493
C2 2.107 -1.648 3.281
O3 3.105 -0.986 3.083
N4 1.056 -1.671 2.399
C5 1.066 -0.961 1.200
C6 0.061 -0.979 0.321
C7 0.052 -0.202 -0.937
C8 0.895 1.020 -1.117
C9 -0.597 1.170 -0.961
C10 -1.429 1.573 -2.095
C11 -2.591 2.272 -2.187
C12 -2.921 2.326 -3.581
C13 -1.938 1.656 -4.225
O14 -1.016 1.189 -3.336
H15 0.890 -2.630 4.787
H16 2.329 -3.518 4.269
H17 2.507 -2.107 5.312
H18 0.254 -2.235 2.620
H19 1.972 -0.394 1.052
H20 -0.816 -1.585 0.525
H21 -0.124 -0.776 -1.838
H22 1.301 1.199 -2.101
H23 1.509 1.350 -0.293
H24 -0.946 1.540 -0.008
H25 -3.139 2.695 -1.365
H26 -3.773 2.799 -4.037
H27 -1.748 1.433 -5.258

## CC(C)/C=C\[C@@H](C=O)P(C)C

Bonds of each atom but hydrogen, with their lengths:
C1: C2 1.529, H12 1.089, H13 1.089, H14 1.091
C2: C1 1.529, C3 1.527, C4 1.501, H15 1.092
C3: C2 1.527, H16 1.092, H17 1.090, H18 1.090
C4: C2 1.501, C5 1.338, H19 1.087
C5: C4 1.338, C6 1.489, H20 1.081
C6: C5 1.489, C7 1.505, P9 1.890, H21 1.093
C7: C6 1.505, O8 1.208, H22 1.104
O8: C7 1.208
P9: C6 1.890, C10 1.832, C11 1.834
C10: P9 1.832, H23 1.090, H24 1.090, H25 1.090
C11: P9 1.834, H26 1.090, H27 1.089, H28 1.090

Double bonds: C4=C5, C7=O8

C6 [C@@H]: H21, C7, P9 clockwise seen from C5
C4=C5 Z: C2 and C6 on the same side

Positions:
C1 -2.232 1.879 -1.135
C2 -1.263 0.697 -1.185
C3 -1.561 -0.182 -2.397
C4 -1.364 -0.099 0.083
C5 -0.500 -0.122 1.104
C6 0.786 0.625 1.183
C7 1.063 1.186 2.552
O8 0.565 0.775 3.573
P9 2.337 -0.382 0.791
C10 1.906 -0.971 -0.889
C11 1.976 -1.906 1.745
H12 -2.185 2.457 -2.057
H13 -2.006 2.538 -0.298
H14 -3.256 1.522 -1.013
H15 -0.249 1.089 -1.289
H16 -2.568 -0.597 -2.324
H17 -0.860 -1.013 -2.472
H18 -1.505 0.399 -3.318
H19 -2.274 -0.685 0.185
H20 -0.737 -0.718 1.974
H21 0.837 1.455 0.473
H22 1.817 1.992 2.578
H23 2.633 -1.731 -1.177
H24 1.973 -0.152 -1.605
H25 0.905 -1.402 -0.918
H26 1.921 -1.673 2.808
H27 2.797 -2.605 1.594
H28 1.045 -2.379 1.434